## Bond lengths and angles, calculated (isolated molecules, atoms numbered as in the SMILES, hydrogens last)

### Fc1ccc2nc(S)[nH]c2c1

bond	length (Å)
F1-C2	1.346
C2:C3	1.395
C3:C4	1.387
C4:C5	1.393
C5:N6	1.391
N6:C7	1.302
C7-S8	1.746
C7:N9	1.373
N9:C10	1.380
C10:C11	1.391
C11:C2	1.381
C10:C5	1.404
C3-H12	1.079
C4-H13	1.080
S8-H14	1.336
N9-H15	1.003
C11-H16	1.079

angle	value (degrees)
F1-C2-C3	117.9
F1-C2-C11	118.1
C3-C2-C11	124.0
C2-C3-C4	119.9
C3-C4-C5	118.2
C4-C5-N6	129.6
C4-C5-C10	120.0
N6-C5-C10	110.4
C5-N6-C7	104.4
N6-C7-S8	126.2
N6-C7-N9	113.9
S8-C7-N9	119.9
C7-N9-C10	106.5
N9-C10-C11	132.1

### CC(C)[C@@H]1C(=O)NC(=O)[C@@H]1N

bond	length (Å)
C1-C2	1.527
C2-C3	1.524
C2-C4	1.542
C4-C5	1.520
C5=O6	1.205
C5-N7	1.388
N7-C8	1.383
C8=O9	1.205
C8-C10	1.529
C10-N11	1.444
C10-C4	1.541
C1-H12	1.092
C1-H13	1.089
C1-H14	1.091
C2-H15	1.092
C3-H16	1.090
C3-H17	1.090
C3-H18	1.089
C4-H19	1.089
N7-H20	1.008
C10-H21	1.093
N11-H22	1.012
N11-H23	1.012

angle	value (degrees)
C1-C2-C3	110.3
C1-C2-C4	113.0
C3-C2-C4	110.7
C2-C4-C5	110.5
C2-C4-C10	114.3
C5-C4-C10	103.3
C4-C5-O6	128.1
C4-C5-N7	107.5
O6-C5-N7	124.3
C5-N7-C8	113.9
N7-C8-O9	126.0
N7-C8-C10	106.4
O9-C8-C10	127.6
C8-C10-N11	116.4